# Isomers of C4H9ClO4S, computed (gas phase, 298.15 K, ±0.2 kcal/mol)

| isomer | ΔH relative to the lowest isomer listed (kcal/mol) |
| --- | --- |
| CS(=O)(=O)[C@@H](O)[C@@H](O)CCl | 1.6 |
| CS(=O)(=O)[C@@H](O)[C@H](O)CCl | 0.0 |